## Acidities of O=CC(C(=O)O)C(=O)O, computed (isolated molecules, 298.15 K, machine-learned potential, ±2 kJ/mol)

ion formed             atom  deprotonation enthalpy (kJ/mol)
O=C[C-](C(=O)O)C(=O)O  C     1259
O=CC(C(=O)[O-])C(=O)O  O     1309